Distorted molecules, calculated positions (nm) and forces (kJ/mol/nm, ±9). Atoms in the order of the SMILES, hydrogens last

## OOC/C=C\OC(F)(F)F

Energy above the relaxed shape: 495.8 kJ/mol

15
positions, forces
O 0.1810 0.2011 -0.0821 -2673 1858 3964
O 0.2303 0.1574 0.0601 -1409 -1760 -883
C 0.1628 0.0268 0.0715 2409 -1250 4098
C 0.0226 0.0172 0.1299 -2835 -5721 -9600
C -0.1026 -0.0268 0.0641 14845 -37 509
O -0.0696 -0.0836 -0.0534 804 -781 -742
C -0.1717 -0.1168 -0.1327 -3470 2633 10832
F -0.2595 -0.1932 -0.0517 500 -427 -879
F -0.2431 -0.0161 -0.1599 -2219 3596 -1189
F -0.1375 -0.1716 -0.2269 3576 -6276 -9574
H 0.1022 0.2501 -0.0254 2398 -1289 -2967
H 0.2401 -0.0418 0.1402 -1751 2085 -617
H 0.1878 -0.0274 -0.0093 -173 -1306 -3469
H 0.0181 0.0769 0.1972 -1242 6417 8479
H -0.1894 -0.0012 0.0768 -8760 2256 2036

## N#C[C@@](N)(CC(F)(F)F)C(F)(F)F

Energy above the relaxed shape: 962.2 kJ/mol

17
positions, forces
N 0.0762 -0.2060 0.1621 8552 -33025 17121
C 0.0554 -0.1217 0.1181 -9969 34352 -17180
C 0.0161 0.0214 0.0602 -3257 -4433 2035
N 0.1241 0.0815 0.0229 9346 2866 -3823
C -0.0780 0.0025 -0.0677 615 -2111 5253
C -0.0171 -0.0820 -0.1643 -8255 -7396 -3032
F -0.0362 -0.2347 -0.1493 1225 3776 888
F -0.1386 -0.0818 -0.2714 2954 914 1407
F 0.0903 -0.0685 -0.2193 3274 1067 -1516
C -0.0508 0.1108 0.1804 -4632 -4249 -17102
F -0.1068 0.2056 0.0909 1843 3390 1802
F 0.0326 0.1260 0.2573 5788 3456 9463
F -0.1580 0.0458 0.1858 -4756 -3269 5719
H 0.1652 0.0408 -0.0669 -750 1092 1535
H 0.2152 0.0805 0.0816 -2515 -23 -524
H -0.1804 -0.0272 -0.0412 707 -556 -169
H -0.0898 0.0904 -0.1107 -173 4154 -1876

## CO[C@@H]1CC[C@H]1[S@](C)=O

Energy above the relaxed shape: 41.7 kJ/mol

21
positions, forces
C 0.0316 0.1029 -0.2403 -2345 -2665 -2392
O -0.0433 0.0337 -0.1418 464 541 233
C 0.0408 -0.0017 -0.0357 -1247 -2704 -272
C 0.1322 -0.1283 -0.0546 -1376 -518 -433
C 0.0904 -0.1733 0.0864 919 1359 1562
C -0.0343 -0.0798 0.0780 609 64 -713
S -0.0767 0.0159 0.2236 756 -142 432
C -0.1919 0.1254 0.1477 -1109 -992 -1687
O 0.0451 0.0972 0.2512 -45 -29 163
H 0.0775 0.1866 -0.2066 1411 2478 1308
H -0.0432 0.1310 -0.3179 596 -73 471
H 0.1034 0.0355 -0.2893 -2 156 233
H 0.0964 0.0783 0.0036 648 1221 529
H 0.2359 -0.1094 -0.0720 628 -40 -142
H 0.0900 -0.2008 -0.1306 426 1022 606
H 0.1638 -0.1294 0.1641 -1125 -785 -1047
H 0.0722 -0.2780 0.1059 37 -141 11
H -0.1230 -0.1331 0.0427 70 153 -146
H -0.2294 0.1940 0.2194 -53 624 620
H -0.2784 0.0648 0.1100 623 369 370
H -0.1483 0.1735 0.0598 115 102 294

## COC/C=C/C=C/C=C/O

Energy above the relaxed shape: 690.5 kJ/mol

22
positions, forces
C 0.2400 -0.0076 -0.3163 -3277 -680 5077
O 0.2700 0.1225 -0.2714 771 186 1963
C 0.2592 0.1377 -0.1208 -1443 -4794 -1318
C 0.1053 0.1210 -0.0706 4153 10096 -7628
C 0.0646 0.0259 -0.0071 -4870 -6329 7699
C -0.0778 0.0259 0.0570 4656 3647 -5519
C -0.1244 -0.0604 0.1331 5156 -6592 4216
C -0.2421 -0.0702 0.1938 -4790 4515 -276
C -0.2991 -0.1404 0.2832 5308 -6846 718
O -0.4210 -0.1639 0.3066 12493 -14530 6414
H 0.2421 -0.0084 -0.4172 243 -35 -3024
H 0.3001 -0.0965 -0.2700 -785 1704 -604
H 0.1219 -0.0149 -0.2787 2683 -861 -1205
H 0.3064 0.2289 -0.1079 495 1703 750
H 0.3213 0.0458 -0.0740 -1189 2074 -783
H 0.0348 0.2177 -0.1196 1754 -3005 1577
H 0.1291 -0.0419 0.0515 42 -56 -996
H -0.1308 0.1090 0.0241 -1284 1275 -527
H -0.0363 -0.1398 0.1752 -2393 1500 -1198
H -0.3185 0.0043 0.1781 15 1212 -1474
H -0.2318 -0.2362 0.2990 -1408 1437 910
H -0.4782 -0.1173 0.2917 -16335 14379 -4772

## CN(CN)C(=O)CC#N

Energy above the relaxed shape: 41.4 kJ/mol

18
positions, forces
C -0.0458 0.1896 -0.0785 -1502 -1365 278
N -0.0199 0.0497 -0.0409 340 240 -83
C 0.1215 0.0160 -0.0211 24 -818 -1060
N 0.1805 0.0516 0.1017 -421 615 1877
C -0.1213 -0.0392 -0.0409 -2627 1576 -1712
O -0.2389 -0.0045 -0.0748 2624 -1072 1030
C -0.0934 -0.1849 -0.0088 -674 -621 164
C -0.0394 -0.1983 0.1255 2580 -77 5159
N 0.0112 -0.1994 0.2362 -2330 3 -4953
H -0.1511 0.2099 -0.0548 396 39 -275
H -0.0266 0.2054 -0.1831 30 50 -433
H 0.0153 0.2517 -0.0197 838 794 677
H 0.1782 0.0625 -0.1039 -286 -142 351
H 0.1331 -0.0928 -0.0322 -68 377 -77
H 0.1765 0.1531 0.1180 81 -675 -107
H 0.1293 0.0062 0.1808 691 493 -887
H -0.1926 -0.2344 -0.0108 580 237 -133
H -0.0265 -0.2356 -0.0803 -279 348 184

## O=[N+]([O-])/C=C/C=C\C=C\C(F)(F)F

Energy above the relaxed shape: 38.6 kJ/mol

19
positions, forces
O -0.1209 -0.1394 -0.4821 133 808 1113
N -0.1078 -0.0714 -0.3776 390 -1971 -980
O -0.1487 0.0401 -0.3610 -428 1162 69
C -0.0371 -0.1388 -0.2686 -70 -1349 -1087
C -0.0219 -0.0774 -0.1513 1258 -2811 -44
C 0.0476 -0.1486 -0.0435 -304 622 -246
C 0.0705 -0.0949 0.0778 -199 -94 8
C 0.0291 0.0359 0.1203 -88 1307 1283
C 0.0559 0.0811 0.2477 -405 -242 -1979
C 0.0185 0.2172 0.2906 -2008 1612 972
F 0.1236 0.2922 0.3308 -792 -688 -319
F -0.0504 0.2894 0.1961 1074 -867 789
F -0.0716 0.2124 0.3994 1558 -80 -1345
H -0.0086 -0.2437 -0.3008 -249 1537 691
H -0.0589 0.0179 -0.1418 -690 1939 341
H 0.0830 -0.2491 -0.0625 -68 37 -144
H 0.1206 -0.1543 0.1519 209 -191 161
H -0.0261 0.1030 0.0509 534 -548 619
H 0.1067 0.0224 0.3219 145 -184 95